## Enthalpies of isomers (computed, isolated molecules, 298.15 K)

### C3H8N2O3S (±0.4 kcal/mol)

isomer: ΔH relative to the lowest isomer listed (kcal/mol)
C[S@](=O)C[C@@H](N)[N+](=O)[O-]: 83.4
CS(=O)(=O)NCC(N)=O: 0.0
NCNS(=O)(=O)CC=O: 24.6

### C14H20BrN (±0.3 kcal/mol)

Cn1cc(Br)c(/C=C/C2CCCCCC2)c1: 0.0
Cn1cc(Br)c(/C=C\C2CCCCCC2)c1: 0.3

### C9H18N2 (±0.2 kcal/mol)

CC(C)(C)[C@H]1CC[C@H]2N[C@H]2N1: 0.3
CC(C)(C)[C@H]1CC[C@@H]2N[C@@H]2N1: 0.0
CC(C)(C)[C@H]1CC[C@H]2N[C@@H]2N1: 40.5

### C5H9ClN6O2 (±0.2 kcal/mol)

C[C@H](CN)O/C(=N\O)n1nnc(Cl)n1: 0.0
C[C@H](CN)O/C(=N/O)n1nnc(Cl)n1: 0.1

### C19H26FNO3 (±0.3 kcal/mol)

CO[C@H]1C[C@@H](CC(=O)c2cnc(F)cc2CCO)[C@H](CC2CC2)C1: 0.0
CO[C@H]1C[C@H](CC(=O)c2cnc(F)cc2CCO)[C@H](CC2CC2)C1: 3.7
CO[C@H]1C[C@H](CC(=O)c2cnc(F)cc2CCO)[C@@H](CC2CC2)C1: 2.1
CO[C@@H]1C[C@H](CC(=O)c2cnc(F)cc2CCO)[C@H](CC2CC2)C1: 3.0

### C11H10O4 (±0.7 kcal/mol)

O=CCC(=O)/C=C(\O)Oc1ccccc1: 17.4
CC(=O)OC(=C=O)COc1ccccc1: 41.1
O=C(Cc1ccco1)[C@H](O)c1ccco1: 39.9
COc1ccc(C(=O)C(=O)C(C)=O)cc1: 28.7
COC(=O)c1cc2ccc(CO)cc2o1: 11.9
O=C(O)/C=C/C(=O)OCc1ccccc1: 0.0